# Conformers (calculated, gas phase, atoms numbered as in the SMILES, hydrogens last, machine-learned potential, ±0.1 kcal/mol)

## C=C/C=C(\C(=C)C)C(=O)C(=O)OC

{"conformer": "1", "shape": "C1-C2-C3-C4 -179°; C3-C4-C5-C6 65°; C3-C4-C8-O9 -177°; C4-C8-C10-O11 63°; C8-C10-O12-C13 -175°", "delta_e_kcal_per_mol": 0.00}
{"conformer": "2", "shape": "C1-C2-C3-C4 -178°; C3-C4-C5-C6 66°; C3-C4-C8-O9 -178°; C4-C8-C10-O11 -62°; C8-C10-O12-C13 176°", "delta_e_kcal_per_mol": 0.09}
{"conformer": "3", "shape": "C1-C2-C3-C4 -178°; C3-C4-C5-C6 -103°; C3-C4-C8-O9 7°; C4-C8-C10-O11 61°; C8-C10-O12-C13 -178°", "delta_e_kcal_per_mol": 0.44}
{"conformer": "4", "shape": "C1-C2-C3-C4 178°; C3-C4-C5-C6 108°; C3-C4-C8-O9 0°; C4-C8-C10-O11 107°; C8-C10-O12-C13 179°", "delta_e_kcal_per_mol": 1.26}

## C=C/C=C(/C(=C)C)C(=O)C1CCC1

{"conformer": "1", "shape": "C1-C2-C3-C4 178°; C3-C4-C5-C6 -170°; C3-C4-C8-O9 69°; C4-C8-C10-C11 82°", "delta_e_kcal_per_mol": 0.00}
{"conformer": "2", "shape": "C1-C2-C3-C4 -179°; C3-C4-C5-C6 171°; C3-C4-C8-O9 -64°; C4-C8-C10-C11 -120°", "delta_e_kcal_per_mol": 0.05}
{"conformer": "3", "shape": "C1-C2-C3-C4 -178°; C3-C4-C5-C6 175°; C3-C4-C8-O9 -109°; C4-C8-C10-C11 -178°", "delta_e_kcal_per_mol": 0.44}
{"conformer": "4", "shape": "C1-C2-C3-C4 179°; C3-C4-C5-C6 53°; C3-C4-C8-O9 42°; C4-C8-C10-C11 72°", "delta_e_kcal_per_mol": 1.38}
{"conformer": "5", "shape": "C1-C2-C3-C4 179°; C3-C4-C5-C6 55°; C3-C4-C8-O9 40°; C4-C8-C10-C11 76°", "delta_e_kcal_per_mol": 1.79}

## C=C/C=C(/C(=C)C)C(=O)C=C

{"conformer": "1", "shape": "C1-C2-C3-C4 -179°; C3-C4-C5-C6 179°; C3-C4-C8-O9 -92°; C4-C8-C10-C11 -2°", "delta_e_kcal_per_mol": 0.00}
{"conformer": "2", "shape": "C1-C2-C3-C4 -179°; C3-C4-C5-C6 169°; C3-C4-C8-O9 -58°; C4-C8-C10-C11 -177°", "delta_e_kcal_per_mol": 0.65}
{"conformer": "3", "shape": "C1-C2-C3-C4 179°; C3-C4-C5-C6 49°; C3-C4-C8-O9 37°; C4-C8-C10-C11 -178°", "delta_e_kcal_per_mol": 1.92}
{"conformer": "4", "shape": "C1-C2-C3-C4 177°; C3-C4-C5-C6 38°; C3-C4-C8-O9 65°; C4-C8-C10-C11 10°", "delta_e_kcal_per_mol": 1.98}
{"conformer": "5", "shape": "C1-C2-C3-C4 -39°; C3-C4-C5-C6 -179°; C3-C4-C8-O9 102°; C4-C8-C10-C11 -4°", "delta_e_kcal_per_mol": 3.02}

## C=C/C=C(\C(=C)C)C(=O)C=C

{"conformer": "1", "shape": "C1-C2-C3-C4 -178°; C3-C4-C5-C6 66°; C3-C4-C8-O9 16°; C4-C8-C10-C11 -174°", "delta_e_kcal_per_mol": 0.00}
{"conformer": "2", "shape": "C1-C2-C3-C4 180°; C3-C4-C5-C6 74°; C3-C4-C8-O9 168°; C4-C8-C10-C11 170°", "delta_e_kcal_per_mol": 0.45}
{"conformer": "3", "shape": "C1-C2-C3-C4 180°; C3-C4-C5-C6 78°; C3-C4-C8-O9 150°; C4-C8-C10-C11 -32°", "delta_e_kcal_per_mol": 1.21}
{"conformer": "4", "shape": "C1-C2-C3-C4 -175°; C3-C4-C5-C6 53°; C3-C4-C8-O9 34°; C4-C8-C10-C11 23°", "delta_e_kcal_per_mol": 1.44}

## C=C/C=C(\C(=C)C)C(=O)C=O

{"conformer": "1", "shape": "C1-C2-C3-C4 -178°; C3-C4-C5-C6 63°; C3-C4-C8-O9 -170°; C4-C8-C10-O11 25°", "delta_e_kcal_per_mol": 0.00}
{"conformer": "2", "shape": "C1-C2-C3-C4 -178°; C3-C4-C5-C6 69°; C3-C4-C8-O9 175°; C4-C8-C10-O11 -21°", "delta_e_kcal_per_mol": 0.16}
{"conformer": "3", "shape": "C1-C2-C3-C4 178°; C3-C4-C5-C6 101°; C3-C4-C8-O9 -14°; C4-C8-C10-O11 -28°", "delta_e_kcal_per_mol": 1.33}
{"conformer": "4", "shape": "C1-C2-C3-C4 26°; C3-C4-C5-C6 77°; C3-C4-C8-O9 171°; C4-C8-C10-O11 -22°", "delta_e_kcal_per_mol": 5.02}

## C=C/C=C(\C(=C)C)C(=O)CCO

{"conformer": "1", "shape": "C1-C2-C3-C4 -178°; C3-C4-C5-C6 65°; C3-C4-C8-O9 -175°; C4-C8-C10-C11 176°; C8-C10-C11-O12 65°; hydrogen bond O12-H···O9 2.13 Å", "delta_e_kcal_per_mol": 0.00}
{"conformer": "2", "shape": "C1-C2-C3-C4 -179°; C3-C4-C5-C6 80°; C3-C4-C8-O9 13°; C4-C8-C10-C11 178°; C8-C10-C11-O12 63°; hydrogen bond O12-H···O9 2.15 Å", "delta_e_kcal_per_mol": 0.65}
{"conformer": "3", "shape": "C1-C2-C3-C4 179°; C3-C4-C5-C6 86°; C3-C4-C8-O9 9°; C4-C8-C10-C11 -175°; C8-C10-C11-O12 -64°; hydrogen bond O12-H···O9 2.12 Å", "delta_e_kcal_per_mol": 0.72}
{"conformer": "4", "shape": "C1-C2-C3-C4 178°; C3-C4-C5-C6 -67°; C3-C4-C8-O9 -18°; C4-C8-C10-C11 138°; C8-C10-C11-O12 -71°", "delta_e_kcal_per_mol": 2.83}